**Electron affinities of radicals (computed, gas phase, 298.15 K, machine-learned potential, ±0.5 kcal/mol)**

radical	anion	electron affinity (kcal/mol)
[O]c1ccc(O)cc1	[O-]c1ccc(O)cc1	45.7
[O]c1ccc(C2CC2)cc1	[O-]c1ccc(C2CC2)cc1	49.3
[O]c1ccc(F)cc1	[O-]c1ccc(F)cc1	53.1
[O]c1ccc(Cc2ccccc2)cc1	[O-]c1ccc(Cc2ccccc2)cc1	53.2
[S]c1ccc(-c2ccccc2)cc1	[S-]c1ccc(-c2ccccc2)cc1	57.4
[O]c1ccc(Cl)cc1	[O-]c1ccc(Cl)cc1	57.6